## Electron affinities of radicals, computed (gas phase, 298.15 K, ±2 kJ/mol)

radical: anion; electron affinity (kJ/mol)
- [C]#CCc1ccccn1: [C-]#CCc1ccccn1; 303
- [C]#CCc1cccnc1: [C-]#CCc1cccnc1; 316
- [C]#Cc1cccnc1: [C-]#Cc1cccnc1; 329